Calculated vibrations (gas phase, harmonic)

**C[C@@H]([C@H]1CCCCC[C@@H]2CCN[C@@H]21)n1cccn1, C15H25N3**

Frequencies (harmonic, cm-1): 26, 64, 71, 84, 119, 142, 184, 210, 229, 244, 252, 259, 277, 295, 307, 348, 373, 418, 450, 460, 481, 542, 597, 608, 638, 664, 674, 699, 758, 761, 783, 814, 845, 854, 882, 894, 918, 923, 933, 947, 952, 963, 976, 990, 1004, 1018, 1047, 1051, 1069, 1083, 1096, 1102, 1117, 1124, 1127, 1135, 1143, 1146, 1179, 1184, 1219, 1226, 1237, 1245, 1255, 1272, 1280, 1287, 1308, 1316, 1319, 1334, 1346, 1353, 1358, 1366, 1376, 1387, 1394, 1399, 1401, 1405, 1414, 1415, 1422, 1446, 1478, 1488, 1489, 1492, 1495, 1498, 1503, 1504, 1509, 1516, 1523, 1552, 2926, 2952, 3008, 3015, 3020, 3020, 3036, 3041, 3048, 3048, 3051, 3055, 3062, 3063, 3072, 3082, 3092, 3104, 3107, 3129, 3131, 3252, 3269, 3285, 3492
Zero-point energy: 1027.1 kJ/mol
Entropy at 298.15 K (vibrations below 60 cm^-1 counted as 60): 528.6 J/(mol K)
Rotational constants (GHz): 0.638, 0.327, 0.258

**C[C@@H]([C@@H]1CCCCCS1)N(O)C1CSCSC1, C12H23NOS3**

Frequencies (harmonic, cm-1): 36, 40, 64, 95, 114, 141, 150, 178, 180, 201, 215, 239, 250, 270, 290, 296, 310, 322, 336, 360, 383, 408, 417, 456, 499, 533, 545, 578, 641, 685, 692, 727, 744, 756, 770, 792, 799, 806, 836, 852, 884, 905, 912, 915, 951, 970, 982, 1013, 1031, 1060, 1078, 1095, 1100, 1109, 1113, 1143, 1150, 1161, 1190, 1199, 1209, 1213, 1230, 1254, 1265, 1268, 1284, 1293, 1302, 1310, 1332, 1352, 1360, 1376, 1382, 1385, 1389, 1397, 1401, 1409, 1410, 1435, 1460, 1470, 1478, 1482, 1490, 1499, 1502, 1504, 1512, 3018, 3021, 3023, 3029, 3034, 3039, 3041, 3047, 3048, 3050, 3065, 3068, 3070, 3073, 3077, 3086, 3116, 3121, 3122, 3128, 3136, 3140, 3690
Zero-point energy: 908.3 kJ/mol
Entropy at 298.15 K (vibrations below 60 cm^-1 counted as 60): 567.1 J/(mol K)
Rotational constants (GHz): 0.643, 0.183, 0.178

**C[C@@H]([C@H]1CCCCCS1)N(O)C1CSCSC1, C12H23NOS3**

Frequencies (harmonic, cm-1): 30, 36, 53, 73, 107, 129, 148, 171, 177, 205, 212, 235, 262, 264, 282, 294, 306, 311, 333, 348, 354, 390, 413, 422, 463, 491, 495, 554, 608, 675, 692, 718, 756, 771, 786, 798, 806, 831, 836, 857, 867, 891, 910, 914, 957, 973, 982, 1013, 1036, 1057, 1080, 1092, 1101, 1108, 1116, 1136, 1151, 1166, 1189, 1201, 1211, 1213, 1224, 1252, 1258, 1271, 1283, 1288, 1302, 1317, 1329, 1336, 1348, 1368, 1373, 1383, 1386, 1391, 1394, 1404, 1408, 1435, 1460, 1462, 1477, 1482, 1484, 1493, 1500, 1506, 1513, 3013, 3024, 3028, 3032, 3034, 3037, 3042, 3047, 3048, 3048, 3050, 3060, 3064, 3074, 3080, 3083, 3101, 3121, 3122, 3129, 3131, 3143, 3814
Zero-point energy: 906.2 kJ/mol
Entropy at 298.15 K (vibrations below 60 cm^-1 counted as 60): 576.1 J/(mol K)
Rotational constants (GHz): 0.703, 0.156, 0.151

**C[C@@H]([C@H]1CC[C@@]2(C)CCC[C@H]12)[C@@H]1CCCCN1, C16H29N**

Frequencies (harmonic, cm-1): 25, 46, 75, 88, 133, 152, 177, 189, 215, 230, 243, 252, 278, 297, 305, 346, 358, 392, 400, 448, 456, 492, 516, 533, 592, 605, 644, 684, 746, 771, 783, 805, 819, 860, 876, 881, 899, 903, 920, 939, 948, 957, 959, 967, 985, 992, 1010, 1013, 1038, 1039, 1054, 1071, 1086, 1104, 1124, 1131, 1138, 1151, 1157, 1182, 1185, 1194, 1204, 1229, 1238, 1253, 1262, 1271, 1286, 1291, 1296, 1302, 1305, 1319, 1325, 1333, 1341, 1349, 1355, 1358, 1367, 1374, 1381, 1388, 1394, 1402, 1412, 1415, 1420, 1475, 1486, 1489, 1489, 1490, 1495, 1498, 1505, 1507, 1509, 1511, 1515, 1517, 1523, 2947, 2992, 3008, 3014, 3017, 3020, 3022, 3033, 3035, 3036, 3038, 3045, 3052, 3055, 3063, 3067, 3070, 3077, 3078, 3084, 3084, 3097, 3099, 3104, 3107, 3114, 3121, 3129, 3491
Zero-point energy: 1129.5 kJ/mol
Entropy at 298.15 K (vibrations below 60 cm^-1 counted as 60): 534.6 J/(mol K)
Rotational constants (GHz): 1.096, 0.233, 0.221

**C[C@@H]([C@H]1CCCCNCN1)[C@@]1(F)OCC[C@@H]2Cc3sccc3N[C@H]21, C18H28FN3OS**

Frequencies (harmonic, cm-1): 29, 44, 45, 66, 84, 123, 136, 140, 165, 193, 204, 219, 225, 242, 250, 268, 273, 281, 297, 310, 341, 356, 384, 388, 398, 416, 455, 455, 461, 473, 500, 514, 529, 546, 574, 590, 629, 637, 670, 695, 704, 711, 728, 740, 753, 766, 775, 809, 856, 872, 879, 883, 890, 905, 935, 940, 969, 977, 986, 993, 1008, 1035, 1047, 1064, 1067, 1088, 1090, 1098, 1110, 1130, 1133, 1143, 1152, 1160, 1179, 1183, 1186, 1199, 1203, 1207, 1223, 1237, 1252, 1263, 1270, 1287, 1294, 1308, 1317, 1328, 1330, 1337, 1347, 1356, 1374, 1378, 1385, 1386, 1393, 1396, 1401, 1404, 1408, 1413, 1418, 1422, 1434, 1476, 1479, 1481, 1482, 1488, 1496, 1496, 1499, 1503, 1506, 1516, 1518, 1520, 1535, 1629, 2944, 2956, 2962, 3008, 3013, 3018, 3022, 3029, 3041, 3050, 3054, 3058, 3059, 3062, 3068, 3073, 3075, 3083, 3091, 3102, 3110, 3121, 3156, 3210, 3255, 3555, 3564, 3573
Zero-point energy: 1193.0 kJ/mol
Entropy at 298.15 K (vibrations below 60 cm^-1 counted as 60): 628.6 J/(mol K)
Rotational constants (GHz): 0.582, 0.110, 0.101

**C[C@@H]([C@@H]1CCCN1)N(/C=N\O)S(=O)(=O)c1cc2nonc2nn1, C11H15N7O4S**

Frequencies (harmonic, cm-1): 17, 27, 33, 48, 68, 78, 103, 129, 139, 151, 173, 197, 214, 236, 248, 255, 266, 282, 302, 333, 373, 394, 415, 435, 452, 489, 504, 515, 570, 595, 618, 636, 644, 657, 667, 698, 739, 794, 802, 803, 831, 836, 865, 874, 887, 918, 923, 927, 931, 963, 969, 990, 1011, 1017, 1030, 1035, 1051, 1069, 1086, 1114, 1136, 1143, 1174, 1203, 1209, 1230, 1248, 1258, 1275, 1299, 1313, 1323, 1338, 1350, 1358, 1366, 1376, 1392, 1411, 1418, 1425, 1455, 1480, 1497, 1503, 1506, 1508, 1510, 1523, 1563, 1569, 1615, 1631, 3002, 3016, 3042, 3047, 3059, 3074, 3088, 3105, 3121, 3122, 3134, 3135, 3201, 3234, 3471
Zero-point energy: 758.9 kJ/mol
Entropy at 298.15 K (vibrations below 60 cm^-1 counted as 60): 615.0 J/(mol K)
Rotational constants (GHz): 0.396, 0.196, 0.160